Distorted molecules: calculated positions (Å), relaxed positions (Å), forces (eV/Å, ±0.009) and work on the way back, half of force times distance (eV); atoms in the order of the SMILES, hydrogens last

COC/C=C/C=O

15
positions, relaxed positions, forces, work
C -1.048 -1.926 1.453 -1.074 -1.907 1.472 -1.600 -0.005 0.422 0.025
O -0.290 -0.881 0.892 -0.320 -0.841 0.939 -0.057 -0.164 0.254 0.004
C -0.693 -0.592 -0.429 -0.715 -0.534 -0.369 -0.671 2.378 1.773 0.130
C 0.040 0.627 -0.917 0.095 0.591 -0.907 1.260 -0.205 0.214 0.039
C 1.054 1.257 -0.280 1.064 1.228 -0.241 -0.142 0.335 0.661 0.007
C 1.843 2.388 -0.846 1.788 2.324 -0.891 -5.673 -3.561 -3.989 0.360
O 2.701 2.998 -0.411 2.683 2.954 -0.373 4.964 3.074 3.480 -0.046
H -1.001 -2.842 0.844 -0.943 -2.816 0.879 0.266 0.114 0.330 0.015
H -2.142 -1.669 1.535 -2.139 -1.658 1.505 0.772 0.060 -0.446 0.008
H -0.794 -2.096 2.513 -0.714 -2.081 2.481 0.605 0.015 -0.719 0.036
H -0.525 -1.427 -1.041 -0.599 -1.410 -1.023 0.135 -1.156 -1.170 -0.025
H -1.772 -0.293 -0.435 -1.780 -0.261 -0.397 0.429 -0.578 -0.096 -0.013
H -0.237 0.917 -1.917 -0.140 0.898 -1.922 0.079 0.233 -0.325 0.002
H 1.325 1.077 0.743 1.336 0.959 0.769 -0.100 -0.728 0.321 0.047
H 1.506 2.595 -1.869 1.460 2.554 -1.923 -0.266 0.188 -0.708 0.021

Sum of the work: 0.609 eV. Energy above the relaxed shape: 0.590 eV

CS(=O)(=O)/C=C\[N+](=O)[O-]

14
positions, relaxed positions, forces, work
C -1.290 -1.384 0.134 -1.301 -1.424 -0.060 3.537 -5.827 -17.018 1.748
S -0.540 -0.533 1.052 -0.426 -0.455 1.122 7.962 13.279 12.947 1.425
O -0.175 -1.180 2.400 -0.100 -1.289 2.237 -1.266 1.291 -4.425 0.243
O -1.224 0.969 1.208 -1.108 0.786 1.309 2.410 -6.324 -0.999 0.668
C 1.169 -0.198 0.273 1.137 -0.119 0.341 -4.723 2.731 -2.388 0.102
C 1.447 0.748 -0.638 1.405 0.869 -0.503 2.061 3.368 1.448 0.258
N 0.277 1.763 -1.029 0.403 1.795 -1.023 11.044 7.055 3.840 0.820
O 0.444 3.035 -1.010 0.688 2.977 -0.929 0.858 -2.687 1.057 0.225
O -0.565 1.289 -1.523 -0.600 1.332 -1.540 -10.902 -6.354 -5.639 0.102
H -2.139 -1.531 0.413 -2.235 -1.695 0.427 -9.955 -2.267 3.154 0.686
H -1.393 -0.740 -1.041 -1.479 -0.821 -0.944 0.127 -1.287 3.666 0.224
H -0.733 -2.295 -0.410 -0.720 -2.316 -0.281 -1.130 1.577 2.100 0.112
H 1.883 -0.711 0.697 1.940 -0.749 0.695 3.522 -2.863 2.117 0.153
H 2.595 1.251 -0.787 2.397 1.111 -0.850 -3.548 -1.691 0.141 0.465

Sum of the work: 7.231 eV. Energy above the relaxed shape: 7.059 eV

C=Cc1nccc(F)n1

14
positions, relaxed positions, forces, work
C -0.966 2.224 1.339 -0.943 2.240 1.322 2.884 -0.318 -1.002 0.039
C 0.189 1.684 0.797 0.173 1.714 0.815 -2.180 1.726 1.309 0.055
C 0.234 0.405 0.144 0.219 0.406 0.152 -1.400 -0.327 -0.042 0.010
N 1.368 0.005 -0.334 1.406 0.017 -0.317 2.354 0.660 0.069 0.049
C 1.448 -1.181 -0.899 1.445 -1.177 -0.920 -0.072 -0.158 -0.467 0.005
C 0.345 -1.972 -1.031 0.334 -1.985 -1.061 -0.161 -1.973 -1.201 0.032
C -0.827 -1.447 -0.545 -0.833 -1.456 -0.525 -0.861 -0.268 0.371 0.007
F -1.964 -2.172 -0.634 -1.952 -2.165 -0.612 0.724 0.521 -0.037 0.006
N -0.906 -0.297 0.037 -0.924 -0.302 0.067 -0.938 0.086 0.343 0.013
H -1.875 1.698 1.255 -1.881 1.707 1.264 -0.887 -0.488 0.043 0.001
H -0.941 3.204 1.798 -0.929 3.208 1.800 -0.022 -0.159 -0.015 0.000
H 1.119 2.219 0.824 1.121 2.231 0.862 0.213 0.124 0.088 0.003
H 2.395 -1.473 -1.310 2.408 -1.490 -1.303 0.301 -0.107 0.005 0.003
H 0.357 -2.939 -1.565 0.357 -2.948 -1.543 0.046 0.683 0.536 0.003

Sum of the work: 0.225 eV. Energy above the relaxed shape: 0.225 eV